## Computed electron affinities of radicals (isolated molecules, 298.15 K, from a machine-learned potential, ±2 kJ/mol)

| radical | anion | electron affinity (kJ/mol) |
| --- | --- | --- |
| Nc1ccc(C2C=C[N]C=C2)cc1 | Nc1ccc(C2C=C[N-]C=C2)cc1 | 146.5 |
| [NH]c1ccc(C2C=CNC=C2)cc1 | [NH-]c1ccc(C2C=CNC=C2)cc1 | 148.6 |
| OCCC1C=C[N]C=C1 | OCCC1C=C[N-]C=C1 | 163.0 |
| [O]CCC1C=CNC=C1 | [O-]CCC1C=CNC=C1 | 177.9 |
| O=[N+]([O-])c1ccc(C2C=C[N]C=C2)cc1 | O=[N+]([O-])c1ccc(C2C=C[N-]C=C2)cc1 | 194.5 |